Computed geometry (isolated molecules, Å, at the energy minimum):

**C=CO[C@@H](/C=C\SC)C(C)(C)C, C10H18OS**

Rotational constants (GHz): 1.055, 0.574, 0.442

30
C10H18OS
C -2.053 -0.085 1.824
H 1.314 -0.152 -2.040
H -3.084 -0.270 2.089
C -0.581 0.032 -0.038
H -0.093 0.383 2.521
C 0.249 -1.185 0.228
H -1.690 1.932 -2.689
C 1.499 -1.186 0.700
H -2.626 1.423 -1.278
H -0.228 -2.138 0.032
H 0.555 0.999 -3.142
H 1.112 1.534 -1.555
C 3.487 -0.374 2.342
H -2.323 -1.048 -1.881
H 2.894 -0.639 3.213
O -1.896 -0.185 0.481
H -0.138 0.898 0.466
H 4.176 0.424 2.603
S 2.437 0.257 1.018
C -1.358 -0.771 -2.304
H -1.207 2.455 -1.074
H 2.018 -2.121 0.877
C -0.734 0.386 -1.528
H 4.055 -1.235 1.997
H -1.511 -0.479 -3.343
C 0.647 0.707 -2.096
C -1.622 1.623 -1.646
C -1.133 0.204 2.746
H -0.711 -1.648 -2.297
H -1.453 0.258 3.775

**COc1c(C)cnc2c1C[C@@H](NC(=O)c1ccnnn1)CC2, C15H17N5O2**

Rotational constants (GHz): 0.478, 0.161, 0.145

39
C15H17N5O2
C -0.680 1.573 2.187
N 0.193 1.735 -0.111
N -2.008 -1.819 1.380
C 2.456 -2.612 -0.513
C -0.193 -3.338 0.902
H 1.985 -3.477 -0.980
C -0.381 3.001 -2.062
H -2.270 -3.830 1.074
H -1.102 2.577 2.167
N -1.014 2.930 -4.660
H 3.533 -2.747 -0.499
C 0.548 1.511 1.283
C -0.018 2.964 -0.600
H -1.123 4.974 -4.648
H 2.206 -1.717 -1.088
C -1.536 -3.033 1.114
H 0.328 -4.963 -0.418
C 0.241 -0.984 1.277
O 0.074 4.004 0.035
C -0.926 4.109 -4.031
H -2.231 0.890 0.854
C 0.697 -2.271 0.985
H -0.527 5.139 -2.154
H 2.018 0.058 0.674
H 1.244 2.303 1.559
H -0.352 1.373 3.209
C 1.222 0.155 1.412
C -0.606 4.209 -2.693
H 1.234 -4.924 1.092
N -0.474 1.838 -2.709
H -2.492 0.428 2.515
N -0.790 1.814 -3.994
C 0.256 -4.747 0.648
O 2.048 -2.467 0.843
H 1.706 0.099 2.389
C -1.132 -0.810 1.467
C -1.720 0.547 1.757
H -0.454 -5.450 1.078
H 0.040 0.960 -0.740

**C1C[C@@H]2Sc3nnoc3[C@@H]2C1, C7H8N2OS**

Rotational constants (GHz): 1.775, 0.942, 0.701

19
C7H8N2OS
C -1.036 0.799 0.260
C 1.328 0.194 0.705
S -2.183 -0.299 -0.714
C 0.408 0.805 -0.375
H -1.729 -0.241 2.058
H 0.812 -0.895 2.537
C 0.283 -0.045 -1.581
H 0.714 1.815 -0.643
O 1.169 -0.396 -2.499
C -0.899 -0.637 -1.841
H 0.115 -1.562 1.059
C -0.842 0.265 1.682
C 0.384 -0.636 1.572
N 0.428 -1.287 -3.401
H -1.485 1.788 0.243
N -0.751 -1.387 -2.972
H 1.767 0.995 1.300
H 2.139 -0.380 0.262
H -0.622 1.103 2.348

**CC(=O)Nc1cccc(C(=O)O)c1, C9H9NO3**

Rotational constants (GHz): 1.962, 0.395, 0.329

22
C9H9NO3
H -1.314 0.208 1.311
C 1.986 -0.500 1.571
C 0.667 -0.250 1.946
H 3.330 -0.673 -0.085
O 1.238 -0.526 4.220
C 0.037 0.039 -0.367
H -1.891 0.509 -0.861
C -2.277 0.645 -3.297
O -0.895 -0.053 3.738
N -0.995 0.322 -1.276
C 1.356 -0.214 -0.753
H -2.833 -0.287 -3.395
C -0.944 0.359 -2.647
H -2.877 1.346 -2.720
C 2.312 -0.480 0.222
O 0.066 0.159 -3.291
H 0.846 -0.504 5.101
C 0.233 -0.259 3.363
H 2.732 -0.706 2.322
H 1.617 -0.201 -1.797
H -2.096 1.046 -4.288
C -0.299 0.018 0.984